Calculated forces (eV/Å, ±0.009) and positions (Å), distorted molecules. Atoms in the order of the SMILES, hydrogens last

COc1ccc([C@H]2CC[C@@H](F)C2)cc1

Energy above the relaxed shape: 6.892 eV

Forces:
C1 6.720 -5.204 -18.033
O2 1.595 5.291 1.745
C3 -3.168 -3.202 -2.737
C4 1.107 -11.728 -1.211
C5 -0.838 12.106 2.075
C6 -0.580 -3.581 0.011
C7 10.299 -0.403 2.373
C8 1.963 -0.582 -3.503
C9 -5.841 -2.964 -4.186
C10 -0.382 1.178 2.695
F11 2.705 -3.173 0.287
C12 -3.591 -1.491 -2.080
C13 -0.755 2.251 0.412
C14 3.912 -1.879 0.518
H15 1.434 0.380 2.126
H16 -10.341 -0.162 14.420
H17 -0.086 2.613 0.783
H18 0.435 0.545 -0.131
H19 1.051 -0.870 -0.060
H20 -5.505 2.520 -0.606
H21 -1.542 1.311 -0.278
H22 -0.854 0.343 1.548
H23 -0.616 1.286 0.220
H24 4.519 1.548 5.465
H25 -0.682 1.926 -0.862
H26 0.338 -0.975 -0.540
H27 0.124 1.200 -0.337
H28 0.659 0.563 -0.051
H29 -2.076 1.151 -0.063

Positions:
C1 -1.604 -4.468 -1.068
O2 -0.349 -4.056 -1.001
C3 -0.373 -2.564 -0.593
C4 -1.614 -1.752 -0.694
C5 -1.465 -0.580 -0.366
C6 -0.253 0.164 -0.134
C7 -0.355 1.545 0.257
C8 0.330 1.828 1.781
C9 1.125 3.221 1.557
C10 1.784 3.060 0.221
F11 2.842 2.292 0.471
C12 0.796 2.407 -0.569
C13 0.890 -0.648 -0.163
C14 0.803 -1.984 -0.444
H15 -2.243 -4.220 -2.066
H16 -2.121 -4.535 -0.406
H17 -1.505 -5.679 -1.367
H18 -2.565 -2.283 -0.814
H19 -2.390 0.085 -0.314
H20 -1.210 1.953 0.100
H21 1.114 0.994 1.968
H22 -0.461 1.776 2.459
H23 0.340 3.922 1.461
H24 1.698 3.352 2.297
H25 2.322 3.881 -0.160
H26 1.255 1.861 -1.356
H27 0.133 3.056 -1.105
H28 1.848 -0.273 0.101
H29 1.783 -2.619 -0.448

OCC[C@H]1C[C@@H]1c1ccc(F)cc1

Energy above the relaxed shape: 1.400 eV

Forces:
O1 -0.019 -0.008 -0.001
C2 0.027 -0.010 -0.018
C3 0.015 -0.021 0.010
C4 0.079 0.007 0.073
C5 -0.015 -0.003 0.004
C6 -0.043 -0.378 0.153
C7 1.222 4.128 -1.892
C8 0.273 0.910 -0.420
C9 0.005 0.072 -0.035
C10 0.950 -0.139 0.402
F11 0.127 0.084 0.004
C12 4.658 -0.391 1.832
C13 -9.856 -6.326 0.170
H14 0.006 0.004 0.001
H15 -0.002 0.005 -0.003
H16 -0.004 0.005 0.000
H17 -0.006 0.002 -0.003
H18 0.004 0.004 0.012
H19 -0.020 -0.009 -0.013
H20 0.007 -0.005 -0.003
H21 -0.003 -0.005 0.000
H22 0.022 -0.012 0.032
H23 0.119 0.088 -0.007
H24 -0.017 -0.015 0.001
H25 -0.363 0.074 -0.166
H26 2.834 1.936 -0.135

Positions:
O1 0.117 2.778 -1.777
C2 -0.761 1.838 -2.389
C3 -1.851 1.503 -1.395
C4 -1.293 0.921 -0.125
C5 -2.085 -0.069 0.678
C6 -0.875 -0.519 -0.105
C7 0.365 -0.948 0.601
C8 1.521 -0.170 0.566
C9 2.685 -0.585 1.208
C10 2.672 -1.792 1.880
F11 3.792 -2.202 2.502
C12 1.547 -2.593 1.937
C13 0.574 -2.038 1.285
H14 0.786 3.025 -2.416
H15 -1.197 2.256 -3.300
H16 -0.215 0.927 -2.654
H17 -2.533 0.785 -1.859
H18 -2.427 2.404 -1.177
H19 -0.667 1.593 0.446
H20 -3.060 -0.358 0.311
H21 -1.990 -0.036 1.753
H22 -1.100 -1.079 -1.008
H23 1.509 0.771 0.032
H24 3.586 0.010 1.191
H25 1.581 -3.529 2.476
H26 -0.499 -2.769 1.332